## Isomers, calculated (isolated molecules, 298.15 K)

### C12H18NOP (±0.7 kcal/mol)

| isomer | ΔH relative to the lowest isomer listed (kcal/mol) |
| --- | --- |
| C/N=C(\Cc1ccc(OC)cc1)P(C)C | 39.0 |
| CO/C(Cc1ccccc1)=N/CP(C)C | 26.1 |
| Cc1ccc(CC(=N)OCP(C)C)cc1 | 17.8 |
| CP(C)C[C@@H](CC=O)c1ccc(N)cc1 | 15.8 |
| CP(C)CN(C=O)CCc1ccccc1 | 11.3 |
| Cc1ccc(CN(C=O)CP(C)C)cc1 | 9.7 |
| CC(C)c1cccc(C(N)=O)c1P(C)C | 1.7 |
| CP(C)CC(=O)NCCc1ccccc1 | 0.0 |

### C11H13NOS2 (±0.7 kcal/mol)

| isomer | ΔH relative to the lowest isomer listed (kcal/mol) |
| --- | --- |
| C=C[C@@H](S/C=C/c1ccncc1)[S@](C)=O | 39.7 |
| COc1ccc(CSSCCC#N)cc1 | 0.0 |

### C10H14O2S (±0.2 kcal/mol)

| isomer | ΔH relative to the lowest isomer listed (kcal/mol) |
| --- | --- |
| CC#C[C@@H]1CCC=C[C@@H]1S(C)(=O)=O | 0.4 |
| CC#C[C@@H]1CCC=C[C@H]1S(C)(=O)=O | 0.0 |

### C13H22BrF2N3OS (±0.3 kcal/mol)

| isomer | ΔH relative to the lowest isomer listed (kcal/mol) |
| --- | --- |
| C[C@@H](NN)[C@@H]1N[C@H](Br)[C@@H](F)C[C@@H]1C(=O)[C@H]1CCCS[C@H]1F | 4.1 |
| C[C@@H](NN)[C@@H]1N[C@H](Br)[C@@H](F)C[C@@H]1C(=O)[C@@H]1CCCS[C@H]1F | 4.0 |
| C[C@@H](NN)[C@@H]1N[C@@H](Br)[C@H](F)C[C@H]1C(=O)[C@@H]1CCCS[C@@H]1F | 0.0 |

### C12H12O2 (±0.6 kcal/mol)

| isomer | ΔH relative to the lowest isomer listed (kcal/mol) |
| --- | --- |
| C=C(/C=C/Oc1ccccc1)[C@@H]1CO1 | 52.0 |
| C=C(/C=C/c1ccccc1)OC(C)=O | 4.6 |
| C=C(/C=C/Cc1ccccc1)C(=O)O | 0.0 |

### C7H10F2N4OS (±0.2 kcal/mol)

| isomer | ΔH relative to the lowest isomer listed (kcal/mol) |
| --- | --- |
| CN(c1nnsn1)[C@@]1(F)COC[C@H](F)C1 | 0.1 |
| CN(c1nnsn1)[C@@]1(F)COC[C@@H](F)C1 | 0.0 |

### C7H12O2S (±0.5 kcal/mol)

| isomer | ΔH relative to the lowest isomer listed (kcal/mol) |
| --- | --- |
| C[S@@](=O)[C@H]1C[C@@H]1/C=C\CO | 52.7 |
| C=CC[C@@H](O)/C=C/[S@](C)=O | 45.9 |
| C=C(C)[C@@H](C=O)C[S@](C)=O | 34.0 |
| CS/C=C/OCCC(C)=O | 24.7 |
| CSCOC(=O)CC1CC1 | 17.3 |
| CCCOC(=O)/C=C/SC | 3.9 |
| O=C1CC[C@@H](CO)C[C@H]1S | 0.1 |
| CC/C(O)=C/C(=O)CSC | 0.0 |

### C8H7F2NO2 (±0.6 kcal/mol)

| isomer | ΔH relative to the lowest isomer listed (kcal/mol) |
| --- | --- |
| O=[N+]([O-])[C@@H](c1ccccc1)C(F)F | 79.9 |
| O=[N+]([O-])Cc1cccc(C(F)F)c1 | 78.4 |
| COC(=O)c1ncccc1C(F)F | 21.4 |
| COC(=O)c1cccnc1C(F)F | 21.4 |
| O=C(O)Cc1cccnc1C(F)F | 7.4 |
| O=C(O)N(c1ccccc1)C(F)F | 0.0 |